# Bond strengths, calculated (gas phase, 298.15 K, some bonds left out, from a machine-learned potential, ±2 kJ/mol)

## O=C(O)c1cccc(C(=O)OCS)c1

bond: radicals formed | bond dissociation enthalpy (kJ/mol)
C-S: [CH2]OC(=O)c1cccc(C(=O)O)c1 + sulfanyl radical ([SH]) | 311.1
C-O: [O]C(=O)c1cccc(C(=O)O)c1 + [CH2]S | 350.4
S-H: O=C(O)c1cccc(C(=O)OC[S])c1 + hydrogen atom ([H]) | 367.6
C-H: O=C(O)c1cccc(C(=O)O[CH]S)c1 + hydrogen atom ([H]) | 404.7
C-O: O=[C]c1cccc(C(=O)O)c1 + [O]CS | 419.0
C-C: O=[C]O + O=C(OCS)c1c[c]ccc1 | 446.3
C-C: O=C(O)c1c[c]ccc1 + O=[C]OCS | 453.3
C-O: O=[C]c1cccc(C(=O)OCS)c1 + hydroxyl radical ([OH]) | 459.7
O-H: [O]C(=O)c1cccc(C(=O)OCS)c1 + hydrogen atom ([H]) | 460.0
C-H: O=C(O)c1c[c]cc(C(=O)OCS)c1 + hydrogen atom ([H]) | 474.9
C-H: O=C(OCS)c1[c]ccc(C(=O)O)c1 + hydrogen atom ([H]) | 477.4
C-H: O=C(O)c1[c]ccc(C(=O)OCS)c1 + hydrogen atom ([H]) | 477.6
C-H: O=C(O)c1[c]c(C(=O)OCS)ccc1 + hydrogen atom ([H]) | 481.1

## CC(=O)OOCCCO

O-O: CC([O])=O + [O]CCCO | 163.4
C-O: acetyl radical (C[C]=O) + [O]OCCCO | 333.0
C-O: CC(=O)O[O] + [CH2]CCO | 334.5
C-C: [CH2]COOC(C)=O + [CH2]O | 381.0
C-O: [CH2]CCOOC(C)=O + hydroxyl radical ([OH]) | 408.3
C-H: CC(=O)OOCC[CH]O + hydrogen atom ([H]) | 410.9
C-H: [CH2]C(=O)OOCCCO + hydrogen atom ([H]) | 413.8
C-H: CC(=O)OOC[CH]CO + hydrogen atom ([H]) | 417.0
O-H: CC(=O)OOCCC[O] + hydrogen atom ([H]) | 450.8

## CCCC#CBr

C-C: ethyl radical ([CH2]C) + [CH2]C#CBr | 326.2
C-H: CC[CH]C#CBr + hydrogen atom ([H]) | 372.2
C-C: methyl radical ([CH3]) + [CH2]CC#CBr | 379.7
C-Br: [C]#CCCC + bromine atom ([Br]) | 399.6
C-H: C[CH]CC#CBr + hydrogen atom ([H]) | 418.4
C-H: [CH2]CCC#CBr + hydrogen atom ([H]) | 425.3
C-C: [CH2]CC + [C]#CBr | 520.7